Calculated positions (Å) and forces (eV/Å, ±0.009), distorted molecules. Atoms in the order of the SMILES, hydrogens last

## C=C(C)Cc1cccc(CN)c1

Energy above the relaxed shape: 2.55 eV

atom x y z Fx Fy Fz
C1 1.23 -0.46 -3.07 -2.64 1.90 -0.61
C2 0.01 -0.51 -2.49 1.03 -0.54 0.71
C3 -1.03 0.55 -2.67 0.61 -1.43 -3.98
C4 -0.27 -1.63 -1.41 -1.85 5.02 -2.01
C5 -0.56 -0.94 -0.14 0.70 -0.14 3.28
C6 -1.83 -1.00 0.44 8.10 5.22 7.18
C7 -1.99 -0.44 1.86 5.64 -0.02 -3.73
C8 -0.85 0.12 2.52 -1.12 -1.71 -2.74
C9 0.46 0.07 1.89 -1.54 1.49 2.02
C10 1.61 0.76 2.58 -2.32 1.65 0.51
N11 1.73 2.22 2.35 5.49 -3.06 -3.67
C12 0.58 -0.42 0.64 -1.68 -1.27 -2.37
H13 1.90 -1.22 -2.90 1.61 -1.26 0.17
H14 1.41 0.36 -3.80 0.23 -0.75 0.55
H15 -1.24 1.04 -1.82 -0.64 1.62 2.95
H16 -1.98 0.10 -3.04 0.63 0.33 0.14
H17 -0.65 1.29 -3.44 -0.56 -0.74 0.74
H18 -1.15 -2.07 -1.71 -1.78 -1.39 -0.70
H19 0.49 -2.27 -1.42 3.12 -2.64 0.34
H20 -2.59 -1.35 0.06 -7.17 -3.59 -4.10
H21 -2.88 -0.46 2.32 -3.01 -0.05 1.41
H22 -0.98 0.56 3.47 0.10 0.35 0.96
H23 1.47 0.73 3.65 0.01 -0.66 0.68
H24 2.49 0.29 2.32 2.05 -0.79 -0.45
H25 1.92 2.34 1.31 -0.05 -0.08 1.74
H26 0.96 2.70 2.46 -5.11 2.53 1.19
H27 1.56 -0.45 0.19 0.16 -0.01 -0.21

## N#C[C@H]1CCN=N1

Energy above the relaxed shape: 0.96 eV

atom x y z Fx Fy Fz
N1 0.46 -1.76 -2.68 -0.09 0.06 -0.37
C2 0.34 -0.91 -1.90 0.49 -1.80 -0.39
C3 0.22 -0.04 -0.81 -1.71 6.55 -3.52
C4 -0.73 -0.26 0.28 -0.25 -1.56 1.52
C5 -0.01 0.46 1.42 0.19 -0.29 0.19
N6 1.37 0.69 0.93 0.11 0.86 0.44
N7 1.48 0.52 -0.29 0.42 -1.21 0.57
H8 -0.21 1.04 -1.41 1.06 -2.57 1.33
H9 -0.70 -1.34 0.42 -0.42 -0.17 0.60
H10 -1.76 0.06 0.15 0.21 0.06 -0.34
H11 0.04 -0.09 2.35 -0.03 0.02 0.02
H12 -0.43 1.45 1.63 0.03 0.04 -0.04

## COC(=O)C(CC=O)(OC)OC

Energy above the relaxed shape: 2.09 eV

atom x y z Fx Fy Fz
C1 -1.20 2.78 1.29 -1.36 3.42 2.11
O2 -0.25 1.87 1.38 0.82 -6.24 -5.54
C3 -0.66 0.94 -0.02 0.22 0.71 0.79
O4 -1.56 1.20 -0.77 1.65 0.28 2.14
C5 0.20 -0.33 -0.12 0.35 -0.04 0.34
C6 -0.29 -1.32 0.94 -0.07 0.07 0.06
C7 -1.77 -1.57 0.84 -0.02 0.00 0.08
O8 -2.53 -1.41 1.76 0.00 -0.02 -0.04
O9 0.02 -0.98 -1.34 -0.07 0.12 0.03
C10 0.44 -0.25 -2.49 0.02 -0.03 -0.03
O11 1.52 0.09 0.08 -0.20 0.09 -0.03
C12 2.48 -0.97 0.12 0.02 -0.02 0.01
H13 -1.14 3.48 0.46 0.10 0.03 -0.25
H14 -2.23 2.45 1.40 -0.12 -0.26 -0.01
H15 -0.84 3.24 2.21 -1.33 1.81 0.45
H16 -0.06 -0.94 1.94 -0.01 0.03 -0.02
H17 0.23 -2.26 0.77 0.02 0.02 -0.03
H18 -2.13 -1.91 -0.15 -0.01 -0.01 -0.03
H19 -0.16 0.65 -2.63 0.01 0.01 -0.02
H20 1.49 0.03 -2.41 0.00 0.01 0.00
H21 0.30 -0.92 -3.33 0.00 0.01 0.00
H22 3.45 -0.49 0.04 -0.03 0.00 0.00
H23 2.34 -1.66 -0.71 0.01 0.00 0.00
H24 2.42 -1.51 1.06 0.00 0.01 0.00

## N#C[C@](O)(Cc1ccc(Cl)cc1)[C@H]1CO1

Energy above the relaxed shape: 0.51 eV

atom x y z Fx Fy Fz
N1 -1.55 2.97 -3.03 1.65 -2.19 2.87
C2 -1.05 2.32 -2.16 -1.75 2.47 -3.16
C3 -0.43 1.50 -1.11 0.34 0.12 0.48
O4 0.88 1.99 -0.82 -1.15 1.11 0.69
C5 -0.34 0.07 -1.60 2.66 -0.23 0.28
C6 0.25 -0.88 -0.56 -2.80 0.22 -0.43
C7 -0.65 -1.67 0.18 3.94 -0.48 0.92
C8 -0.15 -2.53 1.19 0.06 1.23 -1.35
C9 1.21 -2.55 1.44 0.70 0.45 -0.19
Cl10 1.85 -3.60 2.69 -0.15 0.28 -0.34
C11 2.09 -1.73 0.70 0.30 -1.31 1.22
C12 1.58 -0.93 -0.30 1.10 -0.10 0.43
C13 -1.33 1.59 0.13 1.97 0.79 1.13
C14 -0.70 1.42 1.47 -1.69 0.72 -0.90
O15 -1.00 2.76 0.94 -0.25 -1.22 -0.08
H16 0.72 2.84 -0.30 0.32 -1.45 -0.83
H17 0.29 0.05 -2.50 -0.09 0.16 0.26
H18 -1.27 -0.27 -1.92 -1.77 -0.51 -0.35
H19 -1.64 -1.68 -0.06 -2.72 0.04 -0.50
H20 -0.80 -3.15 1.72 -0.81 -0.83 0.77
H21 3.16 -1.79 0.93 -0.60 0.17 -0.24
H22 2.27 -0.34 -0.84 0.47 0.60 -0.56
H23 -2.36 1.40 -0.05 -0.70 -0.03 0.07
H24 0.33 1.19 1.51 0.62 -0.15 0.10
H25 -1.35 1.13 2.30 0.36 0.13 -0.30

## CC(=O)N[C@H]1CC[C@@H](C(C)(C)C)C1

Energy above the relaxed shape: 0.23 eV

atom x y z Fx Fy Fz
C1 -0.15 -0.47 4.19 4.76 2.12 -2.20
C2 0.30 -1.37 3.02 -0.71 -0.09 0.56
O3 0.41 -2.58 3.18 0.14 -0.06 -0.09
N4 0.53 -0.78 1.83 0.01 0.14 0.18
C5 0.90 -1.55 0.65 0.06 -0.04 0.00
C6 -0.33 -2.24 0.04 0.01 0.03 0.01
C7 -1.04 -1.09 -0.68 0.00 -0.02 0.02
C8 0.11 -0.29 -1.33 0.00 -0.01 -0.04
C9 -0.18 1.20 -1.56 0.01 -0.02 -0.02
C10 0.98 1.81 -2.36 0.00 0.00 0.01
C11 -1.47 1.35 -2.37 0.00 0.01 -0.03
C12 -0.33 1.98 -0.25 0.00 0.01 0.00
C13 1.36 -0.62 -0.47 -0.01 -0.01 0.01
H14 -0.20 0.59 3.84 -0.32 -0.81 0.42
H15 0.70 -0.49 4.91 -0.86 -0.12 -0.34
H16 -1.00 -0.80 4.60 -3.03 -1.18 1.45
H17 0.40 0.21 1.74 -0.02 0.00 0.00
H18 1.66 -2.27 0.95 -0.02 0.01 -0.01
H19 -0.93 -2.74 0.80 -0.01 0.00 0.00
H20 0.01 -2.99 -0.68 0.00 0.00 0.00
H21 -1.57 -0.48 0.06 0.00 0.00 -0.01
H22 -1.77 -1.44 -1.40 0.01 0.00 0.00
H23 0.27 -0.72 -2.33 0.01 0.01 0.01
H24 1.09 1.30 -3.32 0.00 0.00 -0.01
H25 1.92 1.73 -1.82 0.00 0.00 0.00
H26 0.79 2.87 -2.56 -0.01 0.00 0.01
H27 -2.33 0.98 -1.81 0.00 0.01 0.01
H28 -1.65 2.39 -2.62 0.00 -0.02 0.01
H29 -1.40 0.78 -3.30 0.00 0.00 0.01
H30 0.60 1.98 0.33 0.01 0.00 0.00
H31 -1.13 1.57 0.37 -0.01 0.00 0.01
H32 -0.58 3.02 -0.46 0.00 0.00 0.00
H33 2.11 -1.13 -1.08 0.00 0.00 0.00
H34 1.84 0.27 -0.07 0.01 0.01 0.00

## C=C[C@H](CO)O/C=C/CCl

Energy above the relaxed shape: 0.48 eV

atom x y z Fx Fy Fz
C1 -1.43 -1.29 1.53 2.45 0.61 -0.40
C2 -0.06 -1.47 1.53 -2.35 -0.29 -0.47
C3 0.94 -0.53 0.92 -2.08 0.12 2.06
C4 1.73 0.07 2.05 -0.75 2.69 -0.79
O5 2.73 0.93 1.54 0.17 0.49 -0.43
O6 0.30 0.53 0.27 -0.86 0.38 -2.39
C7 -0.19 0.23 -1.04 1.75 -0.03 3.51
C8 -0.89 1.10 -1.71 -1.17 1.40 -0.05
C9 -1.35 0.75 -3.04 -0.95 1.47 -1.33
Cl10 -0.56 1.80 -4.33 -0.08 -0.13 0.27
H11 -2.09 -2.02 1.93 -0.23 -0.40 0.32
H12 -1.87 -0.38 1.12 0.15 -0.26 0.06
H13 0.32 -2.39 1.94 0.14 -0.06 0.10
H14 1.59 -1.02 0.27 1.23 -0.96 -1.22
H15 1.05 0.68 2.71 0.25 -0.72 -0.43
H16 2.21 -0.66 2.61 0.84 -1.36 1.02
H17 2.31 1.57 0.93 0.19 -0.59 0.55
H18 0.09 -0.73 -1.39 0.24 -0.69 -0.34
H19 -1.21 2.05 -1.27 0.36 -0.42 -0.25
H20 -2.42 0.93 -3.22 0.24 0.07 0.29
H21 -1.15 -0.23 -3.36 0.47 -1.30 -0.08

## CCOC(=O)/C=C/CCO

Energy above the relaxed shape: 2.07 eV

atom x y z Fx Fy Fz
C1 3.04 2.20 0.41 -0.17 1.99 6.64
C2 1.65 2.70 1.01 1.88 0.54 -1.93
O3 0.77 1.66 1.16 -0.55 -2.48 1.81
C4 0.23 1.13 0.04 -2.33 -0.93 4.21
O5 0.36 1.67 -0.98 0.47 0.89 -4.47
C6 -0.76 0.02 0.41 -0.82 -1.35 -1.31
C7 -1.59 -0.60 -0.52 6.15 6.39 -0.94
C8 -2.31 -1.75 -0.38 -6.48 -0.70 3.00
C9 -1.77 -2.94 -0.98 0.09 -5.22 1.42
O10 -0.58 -3.43 -0.33 1.20 2.62 -0.42
H11 3.00 1.70 -0.44 -0.47 -1.79 -3.86
H12 3.42 1.50 1.22 -0.15 0.65 -1.02
H13 3.74 3.05 0.41 -0.29 -0.37 -0.37
H14 1.18 3.31 0.27 0.13 1.12 -0.25
H15 1.77 3.22 1.96 -0.04 -0.38 -0.25
H16 -0.77 -0.36 1.45 0.21 0.42 -0.45
H17 -1.40 -0.13 -1.57 -0.68 -1.02 1.52
H18 -2.54 -1.93 0.79 0.48 0.11 -2.56
H19 -3.37 -1.49 -0.87 1.85 -1.00 0.99
H20 -2.43 -3.85 -0.77 0.22 1.50 -0.47
H21 -1.63 -2.96 -2.02 0.20 0.67 -1.53
H22 0.06 -2.65 -0.38 -0.90 -1.65 0.25

## NC(=O)[C@H]1O[C@H]1c1cccs1

Energy above the relaxed shape: 3.84 eV

atom x y z Fx Fy Fz
N1 1.25 1.82 -0.80 -5.17 -1.34 -3.78
C2 0.43 1.98 0.20 -2.48 2.34 5.55
O3 0.75 2.39 1.37 -0.26 -1.24 -3.05
C4 -1.11 1.82 0.06 8.41 -9.31 -5.99
O5 -1.34 1.18 -1.40 -0.71 1.76 0.36
C6 -1.57 0.42 -0.31 0.15 -0.56 4.65
C7 -0.54 -0.79 -0.02 -4.59 2.78 -2.67
C8 0.29 -1.07 1.00 -1.38 0.23 -1.98
C9 0.90 -2.24 0.85 -3.93 -2.43 -7.86
C10 0.38 -2.92 -0.47 2.95 0.20 4.22
S11 -0.78 -1.98 -1.25 1.46 -0.13 1.21
H12 2.15 1.82 -0.63 5.10 -0.02 0.80
H13 0.83 1.38 -1.67 0.94 0.78 1.45
H14 -1.62 2.52 0.37 -5.67 6.99 2.73
H15 -2.67 0.37 0.15 1.92 -0.71 -1.63
H16 0.34 -0.42 1.74 0.60 2.50 3.14
H17 1.51 -2.71 1.45 3.50 -2.50 3.18
H18 0.86 -3.87 -0.74 -0.85 0.65 -0.34